Acidities, calculated (gas phase, 298.15 K, ±0.03 eV)

**CN1CCCC([N+](=O)[O-])C1(C)C=NO**

ion formed: atom | deprotonation enthalpy (eV)
- CN1CCC[C-]([N+](=O)[O-])C1(C)C=NO: C | 15.184
- CN1CCCC([N+](=O)[O-])C1(C)C=N[O-]: O | 15.363

**CN1CCCOC1C(=O)c1csc(Cc2ccccc2)c1**

- CN1CCCO[C-]1C(=O)c1csc(Cc2ccccc2)c1: C | 15.812